Computed positions (Å) and forces (kcal/mol/Å, ±0.2), distorted molecules. Atoms in the order of the SMILES, hydrogens last

CC(=O)Oc1cc(P(C)C)n[nH]1

Energy above the relaxed shape: 5.4 kcal/mol

23
positions, forces
C 3.191 1.463 -3.300 -33.8 25.0 -9.6
C 2.224 1.542 -2.157 8.3 26.4 9.2
O 2.012 2.516 -1.478 3.0 2.9 -5.1
O 1.626 0.373 -1.943 -7.4 -30.3 -7.1
C 0.712 0.172 -0.945 9.0 8.8 -6.3
C 0.065 -0.985 -0.649 -13.1 -16.8 11.8
C -0.749 -0.664 0.491 19.0 -1.6 -24.2
P -1.840 -1.782 1.368 -10.2 -16.4 7.9
C -3.277 -0.681 1.615 -8.3 7.0 -11.7
C -1.113 -1.656 3.047 -3.6 -15.5 2.7
N -0.601 0.598 0.850 29.4 23.4 -30.1
N 0.321 1.108 -0.088 -37.0 0.2 49.2
H 3.893 0.723 -3.097 32.2 -26.8 9.5
H 2.640 1.115 -4.171 0.2 3.3 -3.2
H 3.651 2.435 -3.491 -3.7 -7.3 3.4
H 0.167 -1.934 -1.143 -1.2 0.4 -0.2
H -3.801 -0.545 0.642 7.6 0.4 16.8
H -3.972 -1.133 2.327 2.0 -0.5 -2.8
H -2.932 0.280 2.008 -4.7 -1.5 -3.8
H -0.145 -2.128 3.031 8.7 -7.6 -0.5
H -0.943 -0.640 3.347 -5.3 13.1 5.2
H -1.734 -2.212 3.772 4.2 9.0 -7.0
H 0.618 2.057 -0.004 4.5 4.6 -4.2

COC(=O)C/C=C/[N+](=O)[O-]

Energy above the relaxed shape: 8.1 kcal/mol

17
positions, forces
C -2.201 0.852 -2.536 0.8 0.3 -0.4
O -1.005 1.108 -1.784 -0.1 0.0 -0.1
C -0.616 0.093 -1.004 -0.5 -0.8 -0.2
O -1.204 -0.952 -0.910 0.4 0.6 0.1
C 0.670 0.434 -0.287 -0.3 0.8 0.3
C 0.983 -0.554 0.783 -0.3 -0.7 -1.2
C 1.312 -0.186 2.014 1.0 -12.4 1.0
N 1.630 -1.181 3.029 1.5 -83.3 -15.7
O 1.881 -0.739 4.143 -2.7 -14.4 -14.6
O 1.631 -2.482 2.693 0.1 109.8 28.7
H -2.057 -0.006 -3.187 0.0 0.0 -0.1
H -2.377 1.751 -3.114 0.1 0.0 0.1
H -3.030 0.655 -1.863 -0.6 -0.1 0.5
H 0.611 1.452 0.095 0.0 -0.1 -0.1
H 1.459 0.427 -1.042 0.2 -0.1 0.0
H 0.940 -1.609 0.545 0.2 0.4 0.7
H 1.375 0.819 2.397 0.3 0.1 1.1

C[S@@](=O)[C@H]1C(=O)OC[C@H]1C1CC1

Energy above the relaxed shape: 26.7 kcal/mol

24
positions, forces
C 0.012 -0.073 3.329 -1.0 0.3 0.7
S -0.725 0.305 1.741 0.4 -0.2 2.8
O -0.835 1.783 1.667 0.4 -1.2 -0.5
C 0.734 -0.087 0.735 -13.9 6.4 18.0
C 1.115 -1.559 0.673 -3.9 -18.1 21.4
O 0.999 -2.398 1.520 -2.5 1.5 0.4
O 1.633 -1.819 -0.545 0.9 4.6 37.0
C 1.692 -0.559 -1.136 -36.9 -60.0 -202.3
C 0.562 0.273 -0.744 -11.9 23.2 38.9
C -0.793 -0.094 -1.292 5.4 -6.5 -4.7
C -1.241 0.544 -2.577 0.2 0.1 0.1
C -1.904 0.914 -1.280 1.4 0.8 0.2
H 0.878 0.571 3.471 0.1 0.2 -0.1
H 0.283 -1.126 3.353 0.0 0.1 0.0
H -0.745 0.154 4.075 0.2 -0.1 0.4
H 1.565 0.471 1.176 -0.1 0.4 -0.3
H 1.448 -0.906 -2.369 18.2 27.3 67.7
H 2.643 -0.171 -1.269 42.6 21.4 18.6
H 0.760 1.329 -0.922 0.0 0.0 1.1
H -1.078 -1.130 -1.149 0.2 0.2 -0.1
H -1.792 -0.063 -3.279 0.1 0.0 0.0
H -0.581 1.273 -3.026 -0.1 -0.4 0.2
H -2.904 0.552 -1.099 0.3 -0.3 0.4
H -1.685 1.878 -0.847 -0.1 0.4 -0.1

C=C/C=C(\S)C(=O)SC

Energy above the relaxed shape: 185.4 kcal/mol

17
positions, forces
C 3.150 -1.759 0.972 -292.1 -373.1 253.8
C 1.594 -1.855 1.068 145.1 117.3 -47.8
C 0.927 -0.571 0.419 -132.8 -161.7 88.0
C -0.636 -0.626 0.462 221.7 79.1 -57.9
S -1.363 -1.723 1.500 -85.8 35.5 -20.3
C -1.144 0.611 -0.374 -252.1 -259.9 228.7
O -2.425 0.525 -0.106 37.5 61.8 -52.0
S -0.211 1.467 -1.128 105.5 176.8 -135.4
C -1.497 2.697 -1.746 83.5 -69.3 -129.0
H 3.458 -1.123 0.494 155.9 266.7 -203.7
H 3.494 -2.804 1.472 9.9 73.3 -36.3
H 1.211 -2.605 1.727 -16.1 -2.6 -2.4
H 1.579 0.020 -0.111 21.7 33.9 -28.4
H -2.665 -0.928 1.076 51.7 -34.5 18.7
H -0.844 3.432 -2.270 -19.2 -11.3 3.3
H -2.200 2.141 -2.452 30.0 15.9 16.0
H -2.078 3.129 -1.105 -64.5 52.1 104.4